**Calculated bond strengths of COCC(O)OC (gas phase, 298.15 K, machine-learned potential, ±0.4 kcal/mol)**

{"bond": "C-O", "radicals_formed": "[CH3] + COC(O)C[O]", "bond_dissociation_enthalpy_kcal_per_mol": 83.5}
{"bond": "C-O", "radicals_formed": "C[O] + [CH2]C(O)OC", "bond_dissociation_enthalpy_kcal_per_mol": 86.6}
{"bond": "C-C", "radicals_formed": "[CH2]OC + CO[CH]O", "bond_dissociation_enthalpy_kcal_per_mol": 85.9}
{"bond": "C-O", "radicals_formed": "CO[CH]COC + [OH]", "bond_dissociation_enthalpy_kcal_per_mol": 99.7}
{"bond": "C-O", "radicals_formed": "COC[CH]O + C[O]", "bond_dissociation_enthalpy_kcal_per_mol": 89.1}
{"bond": "C-O", "radicals_formed": "COCC([O])O + [CH3]", "bond_dissociation_enthalpy_kcal_per_mol": 82.6}
{"bond": "C-H", "radicals_formed": "[CH2]OCC(O)OC + [H]", "bond_dissociation_enthalpy_kcal_per_mol": 96.8}
{"bond": "C-H", "radicals_formed": "CO[CH]C(O)OC + [H]", "bond_dissociation_enthalpy_kcal_per_mol": 97.0}
{"bond": "C-H", "radicals_formed": "COC[C](O)OC + [H]", "bond_dissociation_enthalpy_kcal_per_mol": 95.5}
{"bond": "O-H", "radicals_formed": "COCC([O])OC + [H]", "bond_dissociation_enthalpy_kcal_per_mol": 106.2}
{"bond": "C-H", "radicals_formed": "[CH2]OC(O)COC + [H]", "bond_dissociation_enthalpy_kcal_per_mol": 97.1}